Geometry (computed, gas phase, Å, at the energy minimum):

20
C5H9NO5
H -1.839 -3.368 -0.407
O -0.685 1.543 0.635
H -2.373 -3.220 1.292
H -0.422 1.837 1.518
O 2.684 2.140 -0.224
C 1.676 1.906 0.610
C 0.496 1.141 -0.016
N 0.456 1.416 -1.429
H 1.627 -0.680 -0.333
C -0.434 -1.169 -0.224
O -0.944 -1.902 0.763
H -0.015 2.300 -1.579
C -2.092 -2.681 0.396
H -2.895 -2.026 0.070
H -0.071 0.693 -1.905
O -0.870 -1.163 -1.352
O 1.676 2.223 1.769
C 0.751 -0.355 0.229
H 0.925 -0.513 1.289
H 2.349 1.879 -1.104
SMILES: COC(=O)C[C@@](N)(O)C(=O)O